Calculated reaction enthalpies from bond strengths (isolated molecules, 298.15 K, bond dissociation enthalpies in kJ/mol, machine-learned potential, ±2 kJ/mol)

CC=CC=CC=CNC(C)=O + methane (C) → ethane (CC) + C=CC=CC=CNC(C)=O: ΔH 21 kJ/mol
  broken: C-C in CC=CC=CC=CNC(C)=O 428, C-H in methane (C) 438
  formed: C-C in ethane (CC) 377, C-H in C=CC=CC=CNC(C)=O 468